## Isomers (calculated, gas phase, 298.15 K, ±0.4 kcal/mol)

### C5H10BClO4

isomer: enthalpy above the lowest of these (kcal/mol)
- CC(=O)OCC[C@@H](Cl)B(O)O: 0.0
- COC(=O)CC[C@@H](Cl)B(O)O: 4.1
- O=C(CB(O)O)C[C@@H](O)CCl: 6.8
- COC(=O)[C@@H](Cl)CCB(O)O: 8.1
- O=C(CCCl)C[C@@H](O)B(O)O: 14.6

### C5H12O3Si

- O=C(O)[C@@H]([SiH3])CCCO: 0.0
- O=C(O)[C@@H](C[SiH3])CCO: 0.2
- CC(=O)O[C@@H](CO)C[SiH3]: 4.7
- CC(=O)OC[C@@H]([SiH3])CO: 6.3
- COC(=O)[C@@H](CO)C[SiH3]: 8.8
- COC(=O)C[C@@H]([SiH3])CO: 10.6
- O=C(CCCO)OC[SiH3]: 12.2
- C[Si](C)(C)CC(=O)OO: 22.9